# Enthalpies of homolysis, calculated (isolated molecules, 298.15 K, ±0.5 kcal/mol)

## OB(O)c1cccnn1

{"bond": "C-H", "radicals_formed": "OB(O)c1cc[c]nn1 + hydrogen atom ([H])", "enthalpy_of_homolysis_kcal_per_mol": 100.4}
{"bond": "C-H", "radicals_formed": "OB(O)c1c[c]cnn1 + hydrogen atom ([H])", "enthalpy_of_homolysis_kcal_per_mol": 102.9}
{"bond": "C-B", "radicals_formed": "O[B]O + [c]1cccnn1", "enthalpy_of_homolysis_kcal_per_mol": 109.0}
{"bond": "C-H", "radicals_formed": "OB(O)c1[c]ccnn1 + hydrogen atom ([H])", "enthalpy_of_homolysis_kcal_per_mol": 111.2}
{"bond": "O-H", "radicals_formed": "[O]B(O)c1cccnn1 + hydrogen atom ([H])", "enthalpy_of_homolysis_kcal_per_mol": 112.8}
{"bond": "B-O", "radicals_formed": "hydroxyl radical ([OH]) + O[B]c1cccnn1", "enthalpy_of_homolysis_kcal_per_mol": 146.7}

## OB(O)c1ccncc1

{"bond": "C-H", "radicals_formed": "OB(O)c1c[c]ncc1 + hydrogen atom ([H])", "enthalpy_of_homolysis_kcal_per_mol": 105.5}
{"bond": "C-H", "radicals_formed": "OB(O)c1[c]cncc1 + hydrogen atom ([H])", "enthalpy_of_homolysis_kcal_per_mol": 113.0}
{"bond": "O-H", "radicals_formed": "[O]B(O)c1ccncc1 + hydrogen atom ([H])", "enthalpy_of_homolysis_kcal_per_mol": 113.8}
{"bond": "C-B", "radicals_formed": "O[B]O + [c]1ccncc1", "enthalpy_of_homolysis_kcal_per_mol": 114.4}
{"bond": "B-O", "radicals_formed": "hydroxyl radical ([OH]) + O[B]c1ccncc1", "enthalpy_of_homolysis_kcal_per_mol": 147.2}

## OB(O)c1ccnnc1

{"bond": "C-H", "radicals_formed": "OB(O)c1[c]nncc1 + hydrogen atom ([H])", "enthalpy_of_homolysis_kcal_per_mol": 104.9}
{"bond": "C-H", "radicals_formed": "OB(O)c1c[c]nnc1 + hydrogen atom ([H])", "enthalpy_of_homolysis_kcal_per_mol": 107.6}
{"bond": "C-H", "radicals_formed": "OB(O)c1[c]cnnc1 + hydrogen atom ([H])", "enthalpy_of_homolysis_kcal_per_mol": 111.2}
{"bond": "O-H", "radicals_formed": "[O]B(O)c1ccnnc1 + hydrogen atom ([H])", "enthalpy_of_homolysis_kcal_per_mol": 114.3}
{"bond": "C-B", "radicals_formed": "O[B]O + [c]1ccnnc1", "enthalpy_of_homolysis_kcal_per_mol": 114.4}
{"bond": "B-O", "radicals_formed": "hydroxyl radical ([OH]) + O[B]c1ccnnc1", "enthalpy_of_homolysis_kcal_per_mol": 147.6}

## OB(O)c1ccns1

{"bond": "C-H", "radicals_formed": "OB(O)c1c[c]ns1 + hydrogen atom ([H])", "enthalpy_of_homolysis_kcal_per_mol": 111.1}
{"bond": "C-H", "radicals_formed": "OB(O)c1[c]cns1 + hydrogen atom ([H])", "enthalpy_of_homolysis_kcal_per_mol": 113.0}
{"bond": "O-H", "radicals_formed": "[O]B(O)c1ccns1 + hydrogen atom ([H])", "enthalpy_of_homolysis_kcal_per_mol": 114.1}
{"bond": "C-B", "radicals_formed": "O[B]O + [c]1ccns1", "enthalpy_of_homolysis_kcal_per_mol": 122.6}
{"bond": "B-O", "radicals_formed": "hydroxyl radical ([OH]) + O[B]c1ccns1", "enthalpy_of_homolysis_kcal_per_mol": 147.0}